**Computed bonds broken and formed (isolated molecules, 298.15 K, bond dissociation enthalpies in kcal/mol, machine-learned potential, ±0.5 kcal/mol)**

CCc1cc2ccccc2o1 + [H][H] -> c1ccc2occc2c1 + CC
Broken: C-C in CCc1cc2ccccc2o1 112.1, H-H in [H][H] 104.1
Formed: C-H in c1ccc2occc2c1 119.4, C-H in CC 101.0
ΔH = 216.2 - 220.4 = -4.2 kcal/mol